Isomers, computed (gas phase, 298.15 K, machine-learned potential, ±0.3 kcal/mol):

C8H9NO3

isomer: ΔH relative to the lowest isomer listed (kcal/mol)
- COC(=O)CC(=O)/C=C/CC#N: 0.0
- COC(=O)CC(=O)/C=C\CC#N: 1.4

C13H14O3

- C=CO[C@H](/C=C/Cc1ccccc1)C(=O)O: 0.0
- C=CO[C@H](/C=C\Cc1ccccc1)C(=O)O: 0.8

C16H19ClF2N2O

- O=C(c1cnccn1)[C@H]1CC[C@H]2CC[C@H](C(F)F)C[C@]2(Cl)C1: 0.0
- O=C(c1cnccn1)[C@H]1CC[C@H]2CC[C@H](C(F)F)C[C@@]2(Cl)C1: 0.7
- O=C(c1cnccn1)[C@H]1CC[C@H]2CC[C@@H](C(F)F)C[C@]2(Cl)C1: 5.8
- O=C(c1cnccn1)[C@H]1CC[C@H]2CC[C@@H](C(F)F)C[C@@]2(Cl)C1: 6.0